A distorted molecule, calculated positions (Å) and forces (eV/Å, ±0.009). Atoms in the order of the SMILES, hydrogens last

## CC#CCCCS(C)(=O)=O

Energy above the relaxed shape: 0.612 eV

atom x y z Fx Fy Fz
C1 -0.746 0.620 3.421 1.025 -0.410 1.188
C2 -1.000 0.288 2.059 -1.886 -1.240 -6.291
C3 -1.315 0.017 0.857 1.372 0.744 5.123
C4 -1.595 -0.350 -0.536 0.935 1.436 0.587
C5 -1.039 0.736 -1.478 0.659 -2.040 -1.266
C6 0.466 0.919 -1.327 -0.217 0.873 -3.561
S7 1.499 -0.478 -1.747 2.366 1.590 -0.520
C8 1.754 -1.309 -0.224 -1.027 0.064 0.670
O9 2.823 0.079 -2.134 -2.468 -1.072 0.609
O10 0.781 -1.337 -2.642 -0.038 -0.113 -0.080
H11 0.360 0.523 3.577 -0.991 0.143 0.335
H12 -1.065 1.623 3.671 0.067 0.286 -0.042
H13 -1.298 -0.063 4.088 0.440 0.174 -0.167
H14 -2.638 -0.380 -0.652 -1.473 -0.234 -0.259
H15 -1.195 -1.318 -0.772 0.218 -0.395 -0.179
H16 -1.521 1.685 -1.333 -0.286 0.296 0.035
H17 -1.196 0.341 -2.524 -0.091 0.728 0.934
H18 0.741 1.273 -0.404 0.733 0.682 2.326
H19 0.811 1.702 -2.093 -0.372 -1.110 1.043
H20 2.255 -0.642 0.478 0.116 -0.115 -0.228
H21 0.773 -1.594 0.208 0.631 0.048 -0.331
H22 2.341 -2.173 -0.476 0.286 -0.339 0.069